Tautomers (computed, gas phase, 298.15 K, from a machine-learned potential, ±0.4 kcal/mol)

tautomer A,tautomer B,ΔH (A to B) (kcal/mol),ΔG (A to B) (kcal/mol)
[O-][N+](O)=C=C(O)CCO,O=C(CCO)C[N+](=O)[O-],-46.0,-45.6
O=[N+]([O-])C=C(O)CCO,O=C(CCO)C[N+](=O)[O-],-0.7,-1.5
[O-][N+](O)=CC(O)=CCO,O=C(CCO)C[N+](=O)[O-],-14.6,-15.1
O=[N+]([O-])CC(O)=CCO,O=C(CCO)C[N+](=O)[O-],-8.3,-8.2
C=CC(N=CC)Oc1ccccc1,C=CNC(C=C)Oc1ccccc1,4.2,4.7